Bond strengths of N#CC(CF)CCF (computed, gas phase, 298.15 K, ±0.5 kcal/mol):

bond: radicals formed; bond dissociation enthalpy (kcal/mol)
- C-C: [C]#N + FC[CH]CCF; 118.8
- C-C: N#C[CH]CCF + [CH2]F; 83.1
- C-F: [CH2]C(C#N)CCF + [F]; 112.5
- C-C: N#C[CH]CF + [CH2]CF; 84.3
- C-C: [CH2]C(C#N)CF + [CH2]F; 93.4
- C-F: [CH2]CC(C#N)CF + [F]; 112.8
- C-H: N#C[C](CF)CCF + [H]; 92.1
- C-H: N#CC([CH]F)CCF + [H]; 100.9
- C-H: N#CC([CH]CF)CF + [H]; 102.2
- C-H: N#CC(CF)C[CH]F + [H]; 100.2